# Computed bonds broken and formed (gas phase, 298.15 K, bond dissociation enthalpies in kJ/mol, ±2 kJ/mol)

CC(=O)CNc1ccccc1 + OO → Oc1ccccc1 + CC(=O)CNO: ΔH -94.4 kJ/mol
  broken: C-N in CC(=O)CNc1ccccc1 423.2, O-O in OO 209.5
  formed: C-O in Oc1ccccc1 465.9, N-O in CC(=O)CNO 261.2